Computed bond dissociation enthalpy by substituent (isolated molecules, 298.15 K, machine-learned potential, ±0.6 kcal/mol)

| substituent | molecule | product | bond dissociation enthalpy (kcal/mol) |
| --- | --- | --- | --- |
| 4-aminophenyl | NCNC(=O)Cc1ccc(N)cc1 | NCN[C]=O + [CH2]c1ccc(N)cc1 | 76.1 |
| phenyl | NCNC(=O)Cc1ccccc1 | NCN[C]=O + [CH2]c1ccccc1 | 76.5 |
| ethynyl | C#CCC(=O)NCN | C#C[CH2] + NCN[C]=O | 77.3 |
| methylthio | CSCC(=O)NCN | [CH2]SC + NCN[C]=O | 81.4 |
| mercapto | NCNC(=O)CS | NCN[C]=O + [CH2]S | 81.9 |
| peroxycarboxy | NCNC(=O)CC(=O)OO | NCN[C]=O + [CH2]C(=O)OO | 83.6 |
| carboxy | NCNC(=O)CC(=O)O | NCN[C]=O + [CH2]C(=O)O | 84.3 |
| methoxycarbonyl | COC(=O)CC(=O)NCN | [CH2]C(=O)OC + NCN[C]=O | 84.7 |
| methoxy | COCC(=O)NCN | [CH2]OC + NCN[C]=O | 85.3 |
| nitro | NCNC(=O)C[N+](=O)[O-] | NCN[C]=O + [CH2][N+](=O)[O-] | 85.6 |
| hydroxy | NCNC(=O)CO | NCN[C]=O + [CH2]O | 85.9 |
| acetoxy | CC(=O)OCC(=O)NCN | [CH2]OC(C)=O + NCN[C]=O | 86.3 |
| methyl | CCC(=O)NCN | [CH2]C + NCN[C]=O | 87.2 |
| ethyl | CCCC(=O)NCN | [CH2]CC + NCN[C]=O | 87.8 |
| trifluoromethyl | NCNC(=O)CC(F)(F)F | NCN[C]=O + [CH2]C(F)(F)F | 88.3 |
| isopropyl | CC(C)CC(=O)NCN | [CH2]C(C)C + NCN[C]=O | 88.3 |
| fluoro | NCNC(=O)CF | NCN[C]=O + [CH2]F | 89.1 |
| benzyl | NCNC(=O)CCc1ccccc1 | NCN[C]=O + [CH2]Cc1ccccc1 | 90.0 |
| aminomethyl | NCCC(=O)NCN | [CH2]CN + NCN[C]=O | 90.4 |
| methylsulfonyl | CS(=O)(=O)CC(=O)NCN | [CH2]S(C)(=O)=O + NCN[C]=O | 91.3 |

| substituent | molecule | product | bond dissociation enthalpy (kcal/mol) |
| --- | --- | --- | --- |
| nitro | CC(=O)Nc1cccc(S(=O)(=O)NC[N+](=O)[O-])c1 | CC(=O)Nc1c[c]cc(S(=O)(=O)NC[N+](=O)[O-])c1 + [H] | 112.9 |
| isopropyl | CC(=O)Nc1cccc(S(=O)(=O)NCC(C)C)c1 | CC(=O)Nc1c[c]cc(S(=O)(=O)NCC(C)C)c1 + [H] | 113.0 |
| formyl | CC(=O)Nc1cccc(S(=O)(=O)NCC=O)c1 | CC(=O)Nc1c[c]cc(S(=O)(=O)NCC=O)c1 + [H] | 113.0 |
| ethyl | CCCNS(=O)(=O)c1cccc(NC(C)=O)c1 | CCCNS(=O)(=O)c1c[c]cc(NC(C)=O)c1 + [H] | 113.0 |
| cyclopropyl | CC(=O)Nc1cccc(S(=O)(=O)NCC2CC2)c1 | CC(=O)Nc1c[c]cc(S(=O)(=O)NCC2CC2)c1 + [H] | 113.0 |
| amino | CC(=O)Nc1cccc(S(=O)(=O)NCN)c1 | CC(=O)Nc1c[c]cc(S(=O)(=O)NCN)c1 + [H] | 113.0 |
| methyl | CCNS(=O)(=O)c1cccc(NC(C)=O)c1 | CCNS(=O)(=O)c1c[c]cc(NC(C)=O)c1 + [H] | 113.0 |
| H | CNS(=O)(=O)c1cccc(NC(C)=O)c1 | CNS(=O)(=O)c1c[c]cc(NC(C)=O)c1 + [H] | 113.0 |
| vinyl | C=CCNS(=O)(=O)c1cccc(NC(C)=O)c1 | C=CCNS(=O)(=O)c1c[c]cc(NC(C)=O)c1 + [H] | 113.0 |
| methoxy | COCNS(=O)(=O)c1cccc(NC(C)=O)c1 | COCNS(=O)(=O)c1c[c]cc(NC(C)=O)c1 + [H] | 113.0 |
| ethynyl | C#CCNS(=O)(=O)c1cccc(NC(C)=O)c1 | C#CCNS(=O)(=O)c1c[c]cc(NC(C)=O)c1 + [H] | 113.0 |
| methylthio | CSCNS(=O)(=O)c1cccc(NC(C)=O)c1 | CSCNS(=O)(=O)c1c[c]cc(NC(C)=O)c1 + [H] | 113.1 |
| carbamoyl | CC(=O)Nc1cccc(S(=O)(=O)NCC(N)=O)c1 | CC(=O)Nc1c[c]cc(S(=O)(=O)NCC(N)=O)c1 + [H] | 113.1 |
| mercapto | CC(=O)Nc1cccc(S(=O)(=O)NCS)c1 | CC(=O)Nc1c[c]cc(S(=O)(=O)NCS)c1 + [H] | 113.1 |
| fluoro | CC(=O)Nc1cccc(S(=O)(=O)NCF)c1 | CC(=O)Nc1c[c]cc(S(=O)(=O)NCF)c1 + [H] | 113.1 |
| chloro | CC(=O)Nc1cccc(S(=O)(=O)NCCl)c1 | CC(=O)Nc1c[c]cc(S(=O)(=O)NCCl)c1 + [H] | 113.1 |
| hydroxy | CC(=O)Nc1cccc(S(=O)(=O)NCO)c1 | CC(=O)Nc1c[c]cc(S(=O)(=O)NCO)c1 + [H] | 113.1 |
| aminomethyl | CC(=O)Nc1cccc(S(=O)(=O)NCCN)c1 | CC(=O)Nc1c[c]cc(S(=O)(=O)NCCN)c1 + [H] | 113.2 |
| cyano | CC(=O)Nc1cccc(S(=O)(=O)NCC#N)c1 | CC(=O)Nc1c[c]cc(S(=O)(=O)NCC#N)c1 + [H] | 113.4 |
| bromo | CC(=O)Nc1cccc(S(=O)(=O)NCBr)c1 | CC(=O)Nc1c[c]cc(S(=O)(=O)NCBr)c1 + [H] | 116.2 |